# Geometry, computed (isolated molecules, Å, at the energy minimum)

49
C16H26N6S
C 1.7942 1.9504 -0.2272
N -1.1180 -1.2204 -0.4100
H -3.8912 -5.3546 4.9207
C 1.9705 1.8467 -1.7511
H -2.2082 0.5992 -0.4947
H 0.6407 -4.0800 1.3094
H 1.4274 -0.1829 -0.0172
H 0.8279 -2.5074 2.1268
C -3.1571 -3.7564 2.1951
H -3.6857 -3.4108 1.3150
H -1.4373 -5.1540 5.2609
C 3.2492 3.8880 -2.1322
H 3.1166 4.2169 -1.0995
C 0.8998 3.9901 -2.5658
C -3.2697 -4.8526 4.1919
C -1.9023 -4.7406 4.3776
H 0.1470 4.4111 -3.2346
C -1.5739 -1.6042 0.9047
H -1.3019 2.2867 -2.8580
H 4.2177 4.2469 -2.4748
N 3.2659 2.4333 -2.1358
H 0.9802 2.1300 -3.6148
H 2.0265 0.7862 -1.9930
C 0.8274 2.4622 -2.5801
H 0.6634 4.3531 -1.5605
N -3.8955 -4.3706 3.1110
H -0.8070 2.5353 -1.2037
H 3.5072 2.1115 -3.0663
C -0.3839 0.7879 0.6101
H -2.6579 -1.6293 1.0066
C -1.1371 -4.0830 3.4205
H 1.5354 0.7047 1.4888
N -0.5695 0.5622 -1.8471
H -0.0715 -3.9783 3.5562
C -1.7699 -3.5606 2.2949
H 1.2642 2.8657 0.0552
N -1.0746 -2.9092 1.2564
C 1.1386 0.7479 0.4741
N 2.2069 4.5261 -2.9246
C -0.5469 1.9994 -2.1197
H -0.7069 1.8087 0.8178
H 0.7578 -2.5882 0.3607
C -1.1730 0.2192 -0.5782
S -1.0011 -0.2149 1.9997
H 2.3837 4.3543 -3.9076
H 2.8025 2.0489 0.1760
H -1.0326 0.0631 -2.5935
C 0.3740 -3.0258 1.2766
H -1.6520 -1.7120 -1.1167
SMILES: CN(c1cccnc1)[C@@H]1N[C@@H]2NC[C@H]3CNCN[C@H]3CC[C@@H]2S1

49
C16H26N6S
C 1.2589 1.9143 -1.0719
H -3.7610 -1.0464 7.0896
H 1.7315 -2.4684 -0.2418
C 3.3222 1.0507 -4.5492
H 2.2074 2.9570 -3.1111
H -1.1714 0.4353 2.1628
H -1.4169 -0.8172 6.2893
C 2.0427 -1.3074 -1.9848
N 3.9472 2.0545 -3.7063
S -0.5096 -1.7054 1.2742
N -1.7152 0.2858 0.1088
H 1.0374 0.2612 -3.0993
H 1.5500 -2.0220 -2.6478
N 2.9051 -0.1548 -3.8646
C 3.0326 2.4134 -2.6388
C 2.0368 0.0551 -2.6971
C -3.7960 -1.3862 1.1269
H 4.0090 0.7715 -5.3458
H -4.8155 -1.0077 1.1049
H 1.6477 2.8118 -0.5859
C -2.2380 -0.8119 5.5870
H -5.2237 -0.8676 3.2626
H 3.0916 -1.6185 -1.9365
H 0.5559 2.2561 -1.8489
N 0.5626 1.1456 -0.0497
H -3.8031 -2.4139 1.4953
H 3.1819 0.9241 -1.0776
C -3.0754 -0.6892 3.3415
C -1.6385 -0.2494 1.4523
C -1.9928 -0.6925 4.2245
H 3.5240 3.1166 -1.9655
C 0.0069 -1.2402 -0.4140
C -3.5416 -0.9478 6.0352
H 0.1174 1.7848 0.5931
H 4.8052 1.6786 -3.3192
H -0.9739 -0.6325 3.8701
H 3.7313 -0.6621 -3.5706
N -4.5897 -0.9745 5.2054
H -0.5470 -1.8561 -1.1242
N -2.9475 -0.5335 1.9550
H 2.0078 -0.7770 0.1193
C 2.4347 1.2560 -1.8067
C -4.3529 -0.8492 3.9041
H -2.1123 1.2176 0.1125
C 1.5003 -1.4524 -0.5682
C -0.4440 0.2173 -0.5692
H -0.6189 0.4321 -1.6294
H -3.4057 -1.3674 0.1149
H 2.4431 1.5119 -5.0054
SMILES: CN(c1cccnc1)[C@@H]1N[C@H]2NC[C@@H]3CNCN[C@H]3CC[C@H]2S1

26
C11H11FN2O
H 0.8109 -0.8453 -1.0049
C -1.2311 -2.1650 -2.2431
C -0.2646 -1.2477 -2.8459
H -0.7546 -0.6695 -3.6275
H -2.0071 0.9549 0.3361
C -1.1543 1.6071 -1.9123
C 1.7869 0.2791 3.1376
C -1.2310 0.2207 0.1156
H 1.0427 0.3496 -2.2927
N -0.7051 0.5456 -1.2006
C 0.6257 1.3760 1.3703
C -0.1662 0.2424 1.1836
H 1.2018 -1.7181 3.6131
N -1.9834 -2.8640 -1.7118
C 1.0244 -0.8614 2.9806
C 0.0449 -0.8705 1.9912
H -0.5581 -1.7573 1.8460
H 2.2301 2.2727 2.5082
F 2.7387 0.2988 4.0831
H -1.9132 2.1946 -1.3759
H 0.5346 -1.8300 -3.3035
H -1.7084 -0.7597 0.0938
C 1.6086 1.4043 2.3495
H 0.4788 2.2427 0.7389
C 0.3146 -0.2919 -1.8001
O -0.7655 1.8917 -3.0294
SMILES: N#CCCN(C=O)Cc1ccc(F)cc1